Bond strengths of COC(=O)CC=NCS(C)(=O)=O, computed (isolated molecules, 298.15 K, ±0.02 eV)

bond: radicals formed | bond dissociation enthalpy (eV)
C-O: methyl radical, [CH3] + CS(=O)(=O)CN=CCC([O])=O | 3.878
C-O: methoxy radical, C[O] + CS(=O)(=O)CN=CC[C]=O | 4.382
C-C: CO[C]=O + [CH2]C=NCS(C)(=O)=O | 3.539
C-C: [CH2]C(=O)OC + [CH]=NCS(C)(=O)=O | 3.846
C-N: COC(=O)CC=[N] + [CH2]S(C)(=O)=O | 3.403
C-S: [CH2]N=CCC(=O)OC + C[S](=O)=O | 2.606
C-S: COC(=O)CC=NC[S](=O)=O + methyl radical, [CH3] | 3.162
C-H: [CH2]OC(=O)CC=NCS(C)(=O)=O + hydrogen atom, [H] | 4.370
C-H: COC(=O)[CH]C=NCS(C)(=O)=O + hydrogen atom, [H] | 3.760
C-H: COC(=O)C[C]=NCS(C)(=O)=O + hydrogen atom, [H] | 4.352
C-H: COC(=O)CC=N[CH]S(C)(=O)=O + hydrogen atom, [H] | 4.062
C-H: [CH2]S(=O)(=O)CN=CCC(=O)OC + hydrogen atom, [H] | 4.538